Computed conformers (gas phase, atoms numbered as in the SMILES, hydrogens last, ±0.1 kcal/mol)

O=[N+]([O-])C/C=C\F

conformer  shape                              energy above the lowest (kcal/mol)
1          O1-N2-C4-C5 45°; N2-C4-C5-C6 124°  0.00
2          O1-N2-C4-C5 90°; N2-C4-C5-C6 0°    3.52

O=[N+]([O-])C/C=C\O

conformer  shape                                                                                 energy above the lowest (kcal/mol)
1          O1-N2-C4-C5 106°; N2-C4-C5-C6 73°; C5-C6-O7-H12 -22°; hydrogen bond O7-H···O3 1.90 Å  0.00
2          O1-N2-C4-C5 68°; N2-C4-C5-C6 116°; C5-C6-O7-H12 -176°                                 3.36

O=[N+]([O-])C/C=C/OC(F)(F)F

conformer  shape                                                                    energy above the lowest (kcal/mol)
1          O1-N2-C4-C5 115°; N2-C4-C5-C6 -113°; C5-C6-O7-C8 179°; C6-O7-C8-F9 -61°  0.00
2          O1-N2-C4-C5 106°; N2-C4-C5-C6 -111°; C5-C6-O7-C8 -2°; C6-O7-C8-F9 -178°  1.07
3          O1-N2-C4-C5 88°; N2-C4-C5-C6 1°; C5-C6-O7-C8 -1°; C6-O7-C8-F9 61°        2.90

O=[N+]([O-])c1ccc(/C=C/CBr)cc1

conformer  shape                                                  energy above the lowest (kcal/mol)
1          O1-N2-C4-C5 178°; C6-C7-C8-C9 9°; C8-C9-C10-Br11 116°  0.00
2          O1-N2-C4-C5 179°; C6-C7-C8-C9 164°; C8-C9-C10-Br11 0°  1.28

O=[N+]([O-])c1ccc(/C=C/CC2CCC2)cc1

conformer  shape                                                                        energy above the lowest (kcal/mol)
1          O1-N2-C4-C5 0°; C6-C7-C8-C9 170°; C8-C9-C10-C11 114°; C9-C10-C11-C12 -69°    0.00
2          O1-N2-C4-C5 179°; C6-C7-C8-C9 11°; C8-C9-C10-C11 114°; C9-C10-C11-C12 -172°  0.01
3          O1-N2-C4-C5 0°; C6-C7-C8-C9 8°; C8-C9-C10-C11 119°; C9-C10-C11-C12 171°      0.14
4          O1-N2-C4-C5 180°; C6-C7-C8-C9 167°; C8-C9-C10-C11 1°; C9-C10-C11-C12 72°     0.49
5          O1-N2-C4-C5 180°; C6-C7-C8-C9 12°; C8-C9-C10-C11 3°; C9-C10-C11-C12 70°      0.50

O=[N+]([O-])c1ccc(/C=C\CC2CCC2)cc1

conformer  shape                                                                         energy above the lowest (kcal/mol)
1          O1-N2-C4-C5 -179°; C6-C7-C8-C9 43°; C8-C9-C10-C11 125°; C9-C10-C11-C12 -175°  0.00
2          O1-N2-C4-C5 178°; C6-C7-C8-C9 137°; C8-C9-C10-C11 -126°; C9-C10-C11-C12 171°  0.01
3          O1-N2-C4-C5 2°; C6-C7-C8-C9 -40°; C8-C9-C10-C11 110°; C9-C10-C11-C12 171°     0.03
4          O1-N2-C4-C5 179°; C6-C7-C8-C9 -136°; C8-C9-C10-C11 119°; C9-C10-C11-C12 -68°  0.03
5          O1-N2-C4-C5 -2°; C6-C7-C8-C9 49°; C8-C9-C10-C11 114°; C9-C10-C11-C12 -73°     0.54